Electron affinities of radicals, computed (gas phase, 298.15 K, ±2 kJ/mol)

{"radical": "CC(C)(C)C1CN(C([NH])=O)CCO1", "anion": "CC(C)(C)C1CN(C([NH-])=O)CCO1", "electron_affinity_kj_per_mol": 269}
{"radical": "[NH]C(=O)c1ccnc(C=O)c1", "anion": "[NH-]C(=O)c1ccnc(C=O)c1", "electron_affinity_kj_per_mol": 344}
{"radical": "[CH2]S(=O)(=O)N1CCN(C(=O)O)CC1", "anion": "[CH2-]S(=O)(=O)N1CCN(C(=O)O)CC1", "electron_affinity_kj_per_mol": 240}
{"radical": "CS(=O)(=O)N1CCN(C([O])=O)CC1", "anion": "CS(=O)(=O)N1CCN(C(=O)[O-])CC1", "electron_affinity_kj_per_mol": 369}
{"radical": "CN(C)C1C[C](C2CC2)C(=O)O1", "anion": "CN(C)C1C[C-](C2CC2)C(=O)O1", "electron_affinity_kj_per_mol": 155}
{"radical": "CSC1CCCC([S])C1", "anion": "CSC1CCCC([S-])C1", "electron_affinity_kj_per_mol": 210}
{"radical": "N#C[CH]NC(=O)OCN", "anion": "N#C[CH-]NC(=O)OCN", "electron_affinity_kj_per_mol": 155}
{"radical": "N#CC[N]C(=O)OCN", "anion": "N#CC[N-]C(=O)OCN", "electron_affinity_kj_per_mol": 328}
{"radical": "[C]#Cc1ncc(S)cn1", "anion": "[C-]#Cc1ncc(S)cn1", "electron_affinity_kj_per_mol": 352}
{"radical": "C#Cc1ncc([S])cn1", "anion": "C#Cc1ncc([S-])cn1", "electron_affinity_kj_per_mol": 296}
{"radical": "[O]C(=O)CN=CCO", "anion": "O=C([O-])CN=CCO", "electron_affinity_kj_per_mol": 378}
{"radical": "O=C(O)[CH]N=CCO", "anion": "O=C(O)[CH-]N=CCO", "electron_affinity_kj_per_mol": 224}
{"radical": "[O]CC=NCC(=O)O", "anion": "O=C(O)CN=CC[O-]", "electron_affinity_kj_per_mol": 262}
{"radical": "CCc1cccc(C(C)C2CC([N]O)C2)c1", "anion": "CCc1cccc(C(C)C2CC([N-]O)C2)c1", "electron_affinity_kj_per_mol": 51}
{"radical": "CCc1cccc(C(C)C2CC(N[O])C2)c1", "anion": "CCc1cccc(C(C)C2CC(N[O-])C2)c1", "electron_affinity_kj_per_mol": 76}